Bond strengths (computed, gas phase, 298.15 K, ±0.6 kcal/mol):

c1cc(CSC2CCCc3scnc32)co1

{"bond": "C-H", "radicals_formed": "[c]1occc1CSC1CCCc2scnc21 + hydrogen atom ([H])", "bond_dissociation_enthalpy_kcal_per_mol": 120.9}
{"bond": "C-H", "radicals_formed": "[c]1cocc1CSC1CCCc2scnc21 + hydrogen atom ([H])", "bond_dissociation_enthalpy_kcal_per_mol": 120.1}
{"bond": "C-H", "radicals_formed": "[c]1cc(CSC2CCCc3scnc32)co1 + hydrogen atom ([H])", "bond_dissociation_enthalpy_kcal_per_mol": 119.5}
{"bond": "C-H", "radicals_formed": "[c]1nc2c(s1)CCCC2SCc1ccoc1 + hydrogen atom ([H])", "bond_dissociation_enthalpy_kcal_per_mol": 111.3}
{"bond": "C-C", "radicals_formed": "[c]1ccoc1 + [CH2]SC1CCCc2scnc21", "bond_dissociation_enthalpy_kcal_per_mol": 104.9}
{"bond": "C-H", "radicals_formed": "[CH]1Cc2scnc2C(SCc2ccoc2)C1 + hydrogen atom ([H])", "bond_dissociation_enthalpy_kcal_per_mol": 99.0}
{"bond": "C-H", "radicals_formed": "[CH]1CCc2scnc2C1SCc1ccoc1 + hydrogen atom ([H])", "bond_dissociation_enthalpy_kcal_per_mol": 98.4}
{"bond": "C-H", "radicals_formed": "[CH](SC1CCCc2scnc21)c1ccoc1 + hydrogen atom ([H])", "bond_dissociation_enthalpy_kcal_per_mol": 87.6}
{"bond": "C-H", "radicals_formed": "[CH]1CCC(SCc2ccoc2)c2ncsc21 + hydrogen atom ([H])", "bond_dissociation_enthalpy_kcal_per_mol": 84.4}
{"bond": "C-H", "radicals_formed": "c1cc(CS[C]2CCCc3scnc32)co1 + hydrogen atom ([H])", "bond_dissociation_enthalpy_kcal_per_mol": 83.8}
{"bond": "C-S", "radicals_formed": "[CH2]c1ccoc1 + [S]C1CCCc2scnc21", "bond_dissociation_enthalpy_kcal_per_mol": 65.6}
{"bond": "C-S", "radicals_formed": "[S]Cc1ccoc1 + [CH]1CCCc2scnc21", "bond_dissociation_enthalpy_kcal_per_mol": 64.9}

c1cc(CSC2Cc3nnncc32)on1

{"bond": "C-H", "radicals_formed": "[c]1cnoc1CSC1Cc2nnncc21 + hydrogen atom ([H])", "bond_dissociation_enthalpy_kcal_per_mol": 121.8}
{"bond": "C-H", "radicals_formed": "[c]1cc(CSC2Cc3nnncc32)on1 + hydrogen atom ([H])", "bond_dissociation_enthalpy_kcal_per_mol": 117.6}
{"bond": "C-H", "radicals_formed": "[c]1nnnc2c1C(SCc1ccno1)C2 + hydrogen atom ([H])", "bond_dissociation_enthalpy_kcal_per_mol": 107.4}
{"bond": "C-C", "radicals_formed": "[c]1ccno1 + [CH2]SC1Cc2nnncc21", "bond_dissociation_enthalpy_kcal_per_mol": 104.8}
{"bond": "C-H", "radicals_formed": "[CH]1c2nnncc2C1SCc1ccno1 + hydrogen atom ([H])", "bond_dissociation_enthalpy_kcal_per_mol": 94.4}
{"bond": "C-H", "radicals_formed": "c1cc(CS[C]2Cc3nnncc32)on1 + hydrogen atom ([H])", "bond_dissociation_enthalpy_kcal_per_mol": 86.7}
{"bond": "C-H", "radicals_formed": "[CH](SC1Cc2nnncc21)c1ccno1 + hydrogen atom ([H])", "bond_dissociation_enthalpy_kcal_per_mol": 86.0}
{"bond": "C-S", "radicals_formed": "[S]Cc1ccno1 + [CH]1Cc2nnncc21", "bond_dissociation_enthalpy_kcal_per_mol": 69.1}
{"bond": "C-S", "radicals_formed": "[CH2]c1ccno1 + [S]C1Cc2nnncc21", "bond_dissociation_enthalpy_kcal_per_mol": 63.1}